# Calculated conformers (isolated molecules, atoms numbered as in the SMILES, hydrogens last, from a machine-learned potential, ±0.4 kJ/mol)

## NC(=O)[C@H]1CCC[C@H]2CCCN[C@@H]2N1

conformer	shape	relative energy (kJ/mol)
1	H15-N1-C2-O3 173°; N1-C2-C4-C5 -133°; C7 on C8 equatorial; N14 on C13 equatorial	0.0
2	H15-N1-C2-O3 6°; N1-C2-C4-C5 -152°; C7 on C8 equatorial; N14 on C13 equatorial	1.1
3	H15-N1-C2-O3 173°; N1-C2-C4-C5 46°; C7 on C8 equatorial; N14 on C13 equatorial	11.5

## CC#Cc1ncccc1C(C)(C)C

conformer	shape	relative energy (kJ/mol)
1	C8-C9-C10-C11 -119°	0.0
2	C8-C9-C10-C11 180°	14.3